Bond dissociation enthalpies (computed, isolated molecules, 298.15 K, machine-learned potential, ±0.02 eV)

N=C(CF)c1cccs1

| bond | radicals formed | bond dissociation enthalpy (eV) |
| --- | --- | --- |
| C-C | N=[C]c1cccs1 + [CH2]F | 3.750 |
| C-H | N=C([CH]F)c1cccs1 + hydrogen atom ([H]) | 3.874 |
| N-H | [N]=C(CF)c1cccs1 + hydrogen atom ([H]) | 4.020 |
| C-F | [CH2]C(=N)c1cccs1 + fluorine atom ([F]) | 4.368 |
| C-C | N=[C]CF + [c]1cccs1 | 4.703 |
| C-H | N=C(CF)c1[c]ccs1 + hydrogen atom ([H]) | 4.873 |
| C-H | N=C(CF)c1c[c]cs1 + hydrogen atom ([H]) | 4.916 |
| C-H | N=C(CF)c1cc[c]s1 + hydrogen atom ([H]) | 4.991 |

N=C(CN)C1CCC1

| bond | radicals formed | bond dissociation enthalpy (eV) |
| --- | --- | --- |
| C-N | [CH2]C(=N)C1CCC1 + amino radical ([NH2]) | 3.366 |
| C-H | N=C([CH]N)C1CCC1 + hydrogen atom ([H]) | 3.528 |
| C-C | N=[C]C1CCC1 + [CH2]N | 3.541 |
| C-H | N=C(CN)[C]1CCC1 + hydrogen atom ([H]) | 3.858 |
| C-C | N=[C]CN + [CH]1CCC1 | 3.887 |
| N-H | [N]=C(CN)C1CCC1 + hydrogen atom ([H]) | 3.961 |
| C-H | N=C(CN)C1C[CH]C1 + hydrogen atom ([H]) | 4.336 |
| N-H | [NH]CC(=N)C1CCC1 + hydrogen atom ([H]) | 4.340 |
| C-H | N=C(CN)C1[CH]CC1 + hydrogen atom ([H]) | 4.354 |

N=C(CN)CO

| bond | radicals formed | bond dissociation enthalpy (eV) |
| --- | --- | --- |
| C-N | [CH2]C(=N)CO + amino radical ([NH2]) | 3.391 |
| C-H | N=C([CH]O)CN + hydrogen atom ([H]) | 3.519 |
| C-H | N=C([CH]N)CO + hydrogen atom ([H]) | 3.551 |
| C-C | N=[C]CO + [CH2]N | 3.681 |
| C-O | [CH2]C(=N)CN + hydroxyl radical ([OH]) | 3.816 |
| C-C | N=[C]CN + [CH2]O | 3.823 |
| N-H | [N]=C(CN)CO + hydrogen atom ([H]) | 4.135 |
| N-H | [NH]CC(=N)CO + hydrogen atom ([H]) | 4.353 |
| O-H | N=C(CN)C[O] + hydrogen atom ([H]) | 4.710 |

N=C(CO)CC(N)=O

| bond | radicals formed | bond dissociation enthalpy (eV) |
| --- | --- | --- |
| C-C | [CH2]C(=N)CO + N[C]=O | 3.407 |
| C-H | N=C([CH]O)CC(N)=O + hydrogen atom ([H]) | 3.477 |
| C-O | [CH2]C(=N)CC(N)=O + hydroxyl radical ([OH]) | 3.719 |
| C-C | N=[C]CC(N)=O + [CH2]O | 3.752 |
| C-C | N=[C]CO + [CH2]C(N)=O | 3.801 |
| C-H | N=C([CH]C(N)=O)CO + hydrogen atom ([H]) | 3.867 |
| N-H | [N]=C(CO)CC(N)=O + hydrogen atom ([H]) | 3.950 |
| C-N | N=C(CO)C[C]=O + amino radical ([NH2]) | 4.356 |
| O-H | N=C(C[O])CC(N)=O + hydrogen atom ([H]) | 4.606 |
| N-H | [NH]C(=O)CC(=N)CO + hydrogen atom ([H]) | 4.968 |

N=C(CO)CCCl

| bond | radicals formed | bond dissociation enthalpy (eV) |
| --- | --- | --- |
| C-C | [CH2]C(=N)CO + [CH2]Cl | 3.401 |
| C-H | N=C([CH]O)CCCl + hydrogen atom ([H]) | 3.450 |
| C-Cl | [CH2]CC(=N)CO + chlorine atom ([Cl]) | 3.637 |
| C-O | [CH2]C(=N)CCCl + hydroxyl radical ([OH]) | 3.717 |
| C-C | N=[C]CCCl + [CH2]O | 3.783 |
| C-C | N=[C]CO + [CH2]CCl | 3.860 |
| C-H | N=C([CH]CCl)CO + hydrogen atom ([H]) | 3.940 |
| N-H | [N]=C(CO)CCCl + hydrogen atom ([H]) | 4.033 |
| C-H | N=C(CO)C[CH]Cl + hydrogen atom ([H]) | 4.223 |
| O-H | N=C(C[O])CCCl + hydrogen atom ([H]) | 4.595 |

N=C(COC(F)(F)F)CC(=O)O

| bond | radicals formed | bond dissociation enthalpy (eV) |
| --- | --- | --- |
| C-C | [CH2]C(=N)COC(F)(F)F + O=[C]O | 3.607 |
| C-C | N=[C]COC(F)(F)F + [CH2]C(=O)O | 3.746 |
| C-O | [CH2]C(=N)CC(=O)O + [O]C(F)(F)F | 3.797 |
| C-H | N=C([CH]C(=O)O)COC(F)(F)F + hydrogen atom ([H]) | 3.849 |
| C-C | N=[C]CC(=O)O + [CH2]OC(F)(F)F | 3.867 |
| C-H | N=C([CH]OC(F)(F)F)CC(=O)O + hydrogen atom ([H]) | 3.884 |
| N-H | [N]=C(COC(F)(F)F)CC(=O)O + hydrogen atom ([H]) | 4.029 |
| C-O | N=C(C[O])CC(=O)O + F[C](F)F | 4.462 |
| C-O | N=C(C[C]=O)COC(F)(F)F + hydroxyl radical ([OH]) | 4.758 |
| O-H | N=C(COC(F)(F)F)CC([O])=O + hydrogen atom ([H]) | 4.822 |
| C-F | N=C(CO[C](F)F)CC(=O)O + fluorine atom ([F]) | 5.552 |

N=C(COC(F)(F)F)c1ccco1

| bond | radicals formed | bond dissociation enthalpy (eV) |
| --- | --- | --- |
| C-O | [CH2]C(=N)c1ccco1 + [O]C(F)(F)F | 3.827 |
| C-C | N=[C]c1ccco1 + [CH2]OC(F)(F)F | 3.874 |
| C-H | N=C([CH]OC(F)(F)F)c1ccco1 + hydrogen atom ([H]) | 3.884 |
| N-H | [N]=C(COC(F)(F)F)c1ccco1 + hydrogen atom ([H]) | 4.159 |
| C-O | N=C(C[O])c1ccco1 + F[C](F)F | 4.495 |
| C-C | N=[C]COC(F)(F)F + [c]1ccco1 | 4.957 |
| C-H | N=C(COC(F)(F)F)c1cc[c]o1 + hydrogen atom ([H]) | 5.209 |
| C-H | N=C(COC(F)(F)F)c1c[c]co1 + hydrogen atom ([H]) | 5.213 |
| C-H | N=C(COC(F)(F)F)c1[c]cco1 + hydrogen atom ([H]) | 5.243 |
| C-F | N=C(CO[C](F)F)c1ccco1 + fluorine atom ([F]) | 5.558 |

N=C(C[SiH3])c1ccc(F)cc1

| bond | radicals formed | bond dissociation enthalpy (eV) |
| --- | --- | --- |
| C-Si | [CH2]C(=N)c1ccc(F)cc1 + [SiH3] | 3.391 |
| C-C | N=[C]c1ccc(F)cc1 + [CH2][SiH3] | 3.742 |
| C-H | N=C([CH][SiH3])c1ccc(F)cc1 + hydrogen atom ([H]) | 3.934 |
| N-H | [N]=C(C[SiH3])c1ccc(F)cc1 + hydrogen atom ([H]) | 3.995 |
| Si-H | N=C(C[SiH2])c1ccc(F)cc1 + hydrogen atom ([H]) | 4.016 |
| C-C | N=[C]C[SiH3] + Fc1cc[c]cc1 | 4.443 |
| C-H | N=C(C[SiH3])c1[c]cc(F)cc1 + hydrogen atom ([H]) | 4.899 |
| C-H | N=C(C[SiH3])c1c[c]c(F)cc1 + hydrogen atom ([H]) | 4.986 |
| C-F | N=C(C[SiH3])c1cc[c]cc1 + fluorine atom ([F]) | 5.502 |